Reaction thermochemistry, calculated (gas phase, 298.15 K, ±3 kJ/mol):

| reaction | type | reaction enthalpy (kJ/mol) | ΔG (kJ/mol) |
| --- | --- | --- | --- |
| OCCc1nncs1 + chlorine (ClCl) → OCCc1nnc(Cl)s1 + hydrogen chloride (Cl) | chlorination of the aromatic ring | -105 | -103 |
| OCCc1nncs1 + chlorine (ClCl) → OCC(Cl)c1nncs1 + hydrogen chloride (Cl) | chlorination of a saturated carbon | -110 | -108 |
| COc1ccc[nH]1 + chlorine (ClCl) → ClCOc1ccc[nH]1 + hydrogen chloride (Cl) | chlorination of a saturated carbon | -124 | -121 |
| COc1ccc[nH]1 + nitric acid (O[N+](=O)[O-]) → COc1[nH]ccc1[N+](=O)[O-] + water (O) | nitration of the aromatic ring with nitric acid | -120 | -115 |
| C=C(C)C(Cl)CBr + chlorine (ClCl) → C=C(C)C(Cl)(Cl)CBr + hydrogen chloride (Cl) | chlorination of a saturated carbon | -102 | -97 |
| C=C(C)C(Cl)CBr + hydrogen bromide (Br) → CC(CBr)C(Cl)CBr | addition of hydrogen bromide to the C=C bond | -63 | -15 |
| CC(OO)C1CC1 + chlorine (ClCl) → CC(OO)C1(Cl)CC1 + hydrogen chloride (Cl) | chlorination of a saturated carbon | -124 | -121 |
| CC(OO)C1CC1 + hydrogen ([H][H]) → CC(C)C(C)OO | opening of the three-membered ring with hydrogen | -153 | -121 |
| C#CC(C)(OC)OC + chlorine (ClCl) → C#CC(C)(OC)OCCl + hydrogen chloride (Cl) | chlorination of a saturated carbon | -129 | -126 |
| C#CC(C)(OC)OC + chlorine (ClCl) → C#CC(CCl)(OC)OC + hydrogen chloride (Cl) | chlorination of a saturated carbon | -109 | -106 |
| CC(C)(C)C(C)(O)C#N + chlorine (ClCl) → CC(O)(C#N)C(C)(C)CCl + hydrogen chloride (Cl) | chlorination of a saturated carbon | -117 | -112 |
| CC(C)(C)C(C)(O)C#N + chlorine (ClCl) → CC(C)(C)C(O)(C#N)CCl + hydrogen chloride (Cl) | chlorination of a saturated carbon | -113 | -110 |